# Calculated reaction energies (gas phase, 298.15 K, ±0.02 eV)

reaction	heat of reaction (eV)	Gibbs energy of reaction (eV)	log10 K
CC(C)C=CC[SiH3] + O (water) = CC(C)C(O)CC[SiH3]	-0.357	0.132	-2.2
C=CCCC(OC)OC + C (methane) = C=CCC (1-butene) + COC(C)OC	0.121	0.024	-0.4
CCC(=O)C(O)S + NO (hydroxylamine) = CCC(=NO)C(O)S + O (water)	-0.366	-0.304	5.1
NC(Br)CCF + N (ammonia) = NC(N)CCF + Br (hydrogen bromide)	0.256	0.269	-4.5